# Calculated electron affinities of radicals (isolated molecules, 298.15 K, ±0.4 kcal/mol)

radical: anion | electron affinity (kcal/mol)
- O=C(CCl)[C]1CO1: O=C(CCl)[C-]1CO1 | 42.5
- O=C([CH]Cl)C1CO1: O=C([CH-]Cl)C1CO1 | 52.2